# Computed conformers (gas phase, atoms numbered as in the SMILES, hydrogens last, ±0.1 kcal/mol)

## CS[C@@H]1CC[C@H]2c3scnc3[C@H]2C1

conformer: shape; energy above the lowest (kcal/mol)
1: C1-S2-C3-C4 -66°; 0.00
2: C1-S2-C3-C4 64°; 0.44
3: C1-S2-C3-C4 -168°; 0.96
4: C1-S2-C3-C4 -62°; 1.62
5: C1-S2-C3-C4 -173°; 1.86

## CS(=O)(=O)[C@@H]1CCc2ncccc21

1: C1-S2-C5-C6 63°; 0.00
2: C1-S2-C5-C6 -71°; 0.90
3: C1-S2-C5-C6 173°; 1.16
4: C1-S2-C5-C6 -161°; 3.71

## C=C[C@@H](O)N/C=C\C(N)=O

conformer: shape | energy above the lowest (kcal/mol)
1: C1-C2-C3-O4 7°; C2-C3-O4-H15 64°; C2-C3-N5-C6 165°; C3-N5-C6-C7 166°; C6-C7-C8-N9 -179°; hydrogen bond N5-H···O10 1.93 Å | 0.00
2: C1-C2-C3-O4 -2°; C2-C3-O4-H15 169°; C2-C3-N5-C6 144°; C3-N5-C6-C7 172°; C6-C7-C8-N9 179°; hydrogen bond N5-H···O10 1.94 Å | 0.82
3: C1-C2-C3-O4 111°; C2-C3-O4-H15 67°; C2-C3-N5-C6 168°; C3-N5-C6-C7 174°; C6-C7-C8-N9 179°; hydrogen bond N5-H···O10 1.92 Å | 1.25
4: C1-C2-C3-O4 116°; C2-C3-O4-H15 69°; C2-C3-N5-C6 39°; C3-N5-C6-C7 163°; C6-C7-C8-N9 -178°; hydrogen bond N5-H···O10 1.93 Å | 2.39